Computed proton affinities (gas phase, 298.15 K, machine-learned potential, ±0.5 kcal/mol)

C=CC(O)C(C)=O:

{"ion_formed": "C=CC(O)C(C)=[OH+]", "atom": "O", "proton_affinity_kcal_per_mol": 200.2}

CC(CCO)CCCN:

{"ion_formed": "CC(CCO)CCC[NH3+]", "atom": "N", "proton_affinity_kcal_per_mol": 234.2}

CC(C)(C)CCCC#N:

{"ion_formed": "CC(C)(C)CCCC#[NH+]", "atom": "N", "proton_affinity_kcal_per_mol": 192.6}